Conformers of NC(=O)[C@H]1NCC[C@@H](O)O1 (calculated, isolated molecules, atoms numbered as in the SMILES, hydrogens last, ±0.004 eV):

| conformer | shape | ΔE (eV) |
| --- | --- | --- |
| 1 | H11-N1-C2-O3 -174°; N1-C2-C4-N5 -134°; C7-C8-O9-H20 54°; C2 on C4 equatorial; O9 on C8 equatorial | 0.000 |
| 2 | H11-N1-C2-O3 -172°; N1-C2-C4-N5 -127°; C7-C8-O9-H20 65°; hydrogen bond O9-H···N5 2.13 Å | 0.055 |
| 3 | H11-N1-C2-O3 -173°; N1-C2-C4-N5 -123°; C7-C8-O9-H20 55°; hydrogen bond O9-H···N5 2.12 Å | 0.075 |
| 4 | H11-N1-C2-O3 8°; N1-C2-C4-N5 59°; C7-C8-O9-H20 160°; hydrogen bond O9-H···O3 2.10 Å | 0.099 |
| 5 | H11-N1-C2-O3 3°; N1-C2-C4-N5 31°; C7-C8-O9-H20 178° | 0.202 |